## Bond dissociation enthalpies of COC(C)CO, computed (isolated molecules, 298.15 K, ±1.8 kJ/mol)

bond: radicals formed, bond dissociation enthalpy (kJ/mol)
C-O: [CH3] + CC([O])CO, 351.4
C-C: C[CH]OC + [CH2]O, 352.5
C-C: CO[CH]CO + [CH3], 365.6
C-O: C[O] + C[CH]CO, 368.7
C-H: COC(C)[CH]O + [H], 398.4
C-H: [CH2]OC(C)CO + [H], 401.9
C-H: CO[C](C)CO + [H], 402.8
C-O: [CH2]C(C)OC + [OH], 406.1
C-H: [CH2]C(CO)OC + [H], 426.0
O-H: COC(C)C[O] + [H], 443.5